## Conformers of C1C[C@@H]2CNC[C@@H]3NCCC[C@H]3C[C@@H]2C1, calculated (gas phase, atoms numbered as in the SMILES, hydrogens last, machine-learned potential, ±0.4 kJ/mol)

conformer: shape, relative energy (kJ/mol)
1: C6 on C7 equatorial; C13 on C12 equatorial, 0.00
2: C6 on C7 equatorial; C13 on C12 equatorial, 1.07
3: C6 on C7 equatorial; C13 on C12 equatorial, 18.82
4: differs in other angles, 19.52
5: differs in other angles, 25.46